# Reaction enthalpies from bond strengths (calculated, gas phase, 298.15 K, bond dissociation enthalpies in kJ/mol, machine-learned potential, ±2 kJ/mol)

C=CC(O)S(C)(=O)=O + water, O → hydrogen peroxide, OO + C=CCS(C)(=O)=O; broken O-C in C=CC(O)S(C)(=O)=O 349.9, O-H in water, O 496.4; formed O-O in hydrogen peroxide, OO 209.5, C-H in C=CCS(C)(=O)=O 367.8; ΔH 846.3 - 577.3 = 269.0 kJ/mol

CC(=O)CC(N)O + chlorine, ClCl → CC(=O)CCl + NC(O)Cl; broken C-C in CC(=O)CC(N)O 350.5, Cl-Cl in chlorine, ClCl 242.0; formed C-Cl in CC(=O)CCl 318.9, C-Cl in NC(O)Cl 352.9; ΔH 592.5 - 671.8 = -79.3 kJ/mol

CC(C)CC(C)(C)Br + hydrogen sulfide, S → CC(C)S + CC(C)(C)Br; broken C-C in CC(C)CC(C)(C)Br 346.7, S-H in hydrogen sulfide, S 380.5; formed C-S in CC(C)S 308.3, C-H in CC(C)(C)Br 417.6; ΔH 727.2 - 725.9 = 1.3 kJ/mol

NNc1ncn[nH]1 + ammonia, N → hydrazine, NN + Nc1ncn[nH]1; broken N-N in NNc1ncn[nH]1 226.8, N-H in ammonia, N 448.6; formed N-N in hydrazine, NN 273.5, N-H in Nc1ncn[nH]1 377.0; ΔH 675.4 - 650.5 = 24.9 kJ/mol

CS(=O)CC(=O)C=[N+]=[N-] + methane, C → CCS(C)=O + [N-]=[N+]=CC=O; broken C-C in CS(=O)CC(=O)C=[N+]=[N-] 351.3, C-H in methane, C 438.0; formed C-C in CCS(C)=O 377.7, C-H in [N-]=[N+]=CC=O 370.7; ΔH 789.3 - 748.4 = 40.9 kJ/mol

N#CC1CCCCC1=O + hydrogen bromide, Br → N#CC1CC(Br)CCC1=O + hydrogen, [H][H]; broken C-H in N#CC1CCCCC1=O 418.1, Br-H in hydrogen bromide, Br 364.7; formed C-Br in N#CC1CC(Br)CCC1=O 295.6, H-H in hydrogen, [H][H] 435.4; ΔH 782.8 - 731.0 = 51.8 kJ/mol